## Conformers of [SiH3][C@H](c1ccccc1)[C@H]1CO1 (computed, isolated molecules, atoms numbered as in the SMILES, hydrogens last, ±0.4 kJ/mol)

conformer: shape | relative energy (kJ/mol)
- 1: Si1-C2-C3-C4 -82°; Si1-C2-C9-C10 -51° | 0.00
- 2: Si1-C2-C3-C4 -68°; Si1-C2-C9-C10 -139° | 4.50